Bond lengths and angles (calculated, gas phase, atoms numbered as in the SMILES, hydrogens last):

CN(C)[C@@H](N[C@H]1CO1)C(=O)O

bond: length (Å)
C1-N2: 1.452
N2-C3: 1.451
N2-C4: 1.446
C4-N5: 1.447
N5-C6: 1.407
C6-C7: 1.452
C7-O8: 1.436
C4-C9: 1.531
C9=O10: 1.202
C9-O11: 1.345
O8-C6: 1.447

angle: value (degrees)
C1-N2-C3: 112.4
C1-N2-C4: 113.5
C3-N2-C4: 115.3
N2-C4-N5: 109.6
N2-C4-C9: 115.2
N5-C4-C9: 107.1
C4-N5-C6: 113.6
N5-C6-C7: 121.1
N5-C6-O8: 118.5
C7-C6-O8: 59.4
C6-C7-O8: 60.1
C7-O8-C6: 60.5
C4-C9-O10: 125.5
C4-C9-O11: 111.7

O=C(F)CC(=O)c1ccc(F)cc1

bond: length (Å)
O1=C2: 1.183
C2-F3: 1.345
C2-C4: 1.500
C4-C5: 1.530
C5=O6: 1.211
C5-C7: 1.486
C7:C8: 1.396
C8:C9: 1.389
C9:C10: 1.382
C10-F11: 1.338
C10:C12: 1.387
C12:C13: 1.384
C13:C7: 1.399

angle: value (degrees)
O1-C2-F3: 120.7
O1-C2-C4: 128.7
F3-C2-C4: 110.6
C2-C4-C5: 112.4
C4-C5-O6: 119.5
C4-C5-C7: 118.6
O6-C5-C7: 121.9
C5-C7-C8: 122.5
C5-C7-C13: 117.9
C8-C7-C13: 119.6
C7-C8-C9: 120.4
C8-C9-C10: 118.4
C9-C10-F11: 118.7
C9-C10-C12: 122.7